## Calculated geometry (gas phase, Å, at the energy minimum)

### C/N=C(\CCC#N)c1ccc(N)cc1, C11H13N3

Rotational constants (GHz): 1.101, 0.376, 0.289

27
C/N=C(\CCC#N)c1ccc(N)cc1
H -4.351 1.285 2.371
C 3.307 2.129 -0.307
N 0.894 -1.745 -1.169
C -0.563 -0.271 -0.016
N -3.959 0.359 2.396
C -2.862 0.161 1.566
H 2.988 -1.571 -1.558
C -2.057 1.229 1.175
N 3.952 3.052 -0.569
H -1.103 -2.335 0.075
H -3.114 -1.971 1.460
C -2.503 -1.130 1.159
H -4.667 -0.353 2.342
H 0.933 1.512 -1.427
C -1.378 -1.338 0.386
C -0.928 1.012 0.395
H 2.128 0.410 -2.067
C 2.084 -2.046 -1.946
C 1.534 0.637 -1.186
C 2.469 0.967 -0.013
H -0.339 1.874 0.113
H 1.891 1.173 0.888
H 3.115 0.118 0.206
H 1.957 -1.734 -2.985
H -2.313 2.235 1.483
C 0.645 -0.536 -0.835
H 2.238 -3.122 -1.939

### C/N=C(/CCC(=O)O)C(C)C, C8H15NO2

Rotational constants (GHz): 1.776, 0.634, 0.536

26
C/N=C(/CCC(=O)O)C(C)C
H -2.095 2.345 -1.306
H 0.507 -2.265 -1.504
H -1.921 0.781 -2.098
H -0.657 -3.320 -0.703
H 0.695 -2.659 0.207
C -0.127 0.053 -0.127
H -2.277 -0.650 1.390
H -2.661 0.883 -0.494
O 1.667 2.638 -1.018
H 0.760 2.277 -0.854
H 1.931 -0.490 -0.180
C 2.480 2.163 -0.072
C -0.033 -2.437 -0.573
C -1.882 1.294 -1.137
H 1.169 -0.688 1.368
H -0.901 -1.607 1.940
C 1.238 -0.008 0.516
C -0.908 -1.242 -0.202
H 2.586 1.124 1.747
O 3.661 2.395 -0.077
H -1.666 -1.131 -0.977
N -0.559 1.183 -0.534
C -1.622 -1.482 1.132
H 1.025 1.908 1.474
C 1.817 1.322 1.006
H -2.224 -2.388 1.077

### C/N=C(\CCC(=O)O)C(C)C, C8H15NO2

Rotational constants (GHz): 1.369, 0.755, 0.614

26
C/N=C(\CCC(=O)O)C(C)C
H -1.629 0.628 0.792
H 0.944 -2.068 -1.556
H -1.632 -1.412 1.852
H -0.024 -3.393 -0.891
C -0.386 -1.496 0.054
C -0.528 2.087 -0.323
C 0.309 -0.197 0.402
C -0.967 -2.103 1.335
H -1.194 2.220 -3.430
H 2.723 1.498 -0.052
C -1.139 1.695 -1.640
H 3.128 0.727 1.468
H -1.078 2.968 0.018
H 1.367 -2.756 0.003
N 1.582 -0.173 0.434
C -0.600 0.978 0.723
O -1.917 0.795 -1.819
H 0.494 2.414 -0.505
H -1.216 -1.244 -0.610
H -0.160 -2.376 2.017
C 2.295 1.024 0.833
H 1.700 1.767 1.370
C 0.531 -2.489 -0.640
O -0.732 2.511 -2.633
H -1.536 -3.002 1.102
H -0.335 1.398 1.694